Calculated bond dissociation enthalpy by substituent (gas phase, 298.15 K, ±0.5 kcal/mol)

{"substituent": "benzyl", "molecule": "CC(C)c1cc(Cc2ccccc2)[nH]n1", "product": "CC(C)C1=N[N]C(Cc2ccccc2)=C1 + [H]", "bond_dissociation_enthalpy_kcal_per_mol": 102.6}
{"substituent": "amino", "molecule": "CC(C)c1cc(N)[nH]n1", "product": "CC(C)C1=N[N]C(N)=C1 + [H]", "bond_dissociation_enthalpy_kcal_per_mol": 89.4}
{"substituent": "fluoromethyl", "molecule": "CC(C)c1cc(CF)[nH]n1", "product": "CC(C)C1=N[N]C(CF)=C1 + [H]", "bond_dissociation_enthalpy_kcal_per_mol": 103.0}
{"substituent": "H", "molecule": "CC(C)c1cc[nH]n1", "product": "CC(C)C1=N[N]C=C1 + [H]", "bond_dissociation_enthalpy_kcal_per_mol": 105.6}
{"substituent": "allyl", "molecule": "C=CCc1cc(C(C)C)n[nH]1", "product": "C=CCC1=CC(C(C)C)=N[N]1 + [H]", "bond_dissociation_enthalpy_kcal_per_mol": 104.0}

{"substituent": "chloro", "molecule": "Oc1ccc(Cl)cc1", "product": "Oc1[c]cc(Cl)cc1 + [H]", "bond_dissociation_enthalpy_kcal_per_mol": 113.5}
{"substituent": "ethynyl", "molecule": "C#Cc1ccc(O)cc1", "product": "C#Cc1c[c]c(O)cc1 + [H]", "bond_dissociation_enthalpy_kcal_per_mol": 113.5}
{"substituent": "carboxymethyl", "molecule": "O=C(O)Cc1ccc(O)cc1", "product": "O=C(O)Cc1c[c]c(O)cc1 + [H]", "bond_dissociation_enthalpy_kcal_per_mol": 113.3}
{"substituent": "trimethylsilyl", "molecule": "C[Si](C)(C)c1ccc(O)cc1", "product": "C[Si](C)(C)c1c[c]c(O)cc1 + [H]", "bond_dissociation_enthalpy_kcal_per_mol": 112.7}
{"substituent": "tert-butyl", "molecule": "CC(C)(C)c1ccc(O)cc1", "product": "CC(C)(C)c1c[c]c(O)cc1 + [H]", "bond_dissociation_enthalpy_kcal_per_mol": 114.5}